# Geometry (calculated, gas phase, Å, at the energy minimum)

17
C5H10FP
C 1.865 1.181 1.511
P -0.115 -0.637 -1.111
H -2.284 -1.082 -0.034
C 0.486 -0.677 0.643
H 2.652 -0.298 0.287
C 1.771 0.067 0.800
H 1.063 1.649 2.064
H -1.529 -2.562 -0.661
C -1.714 -1.507 -0.861
H 0.121 1.778 -1.099
F 3.024 1.854 1.618
H 0.625 -1.727 0.907
H -0.283 -0.267 1.305
H -1.236 1.271 -2.103
H -2.308 -1.439 -1.771
H -1.413 1.303 -0.337
C -0.724 1.093 -1.158
SMILES: CP(C)C/C=C/F